Conformers, calculated (isolated molecules, atoms numbered as in the SMILES, hydrogens last, ±0.004 eV)

**N[C@@H]1[C@@H](SC(=O)O)[C@H]1C(F)(F)F**

{"conformer": "1", "shape": "H13-N1-C2-C3 159°; C2-C3-S4-C5 -66°; C3-S4-C5-O6 2°; S4-C5-O7-H17 -180°; C3-C8-C9-F10 51°", "energy_above_the_lowest_ev": 0.000}
{"conformer": "2", "shape": "H13-N1-C2-C3 155°; C2-C3-S4-C5 159°; C3-S4-C5-O6 2°; S4-C5-O7-H17 -179°; C3-C8-C9-F10 52°", "energy_above_the_lowest_ev": 0.053}
{"conformer": "3", "shape": "H13-N1-C2-C3 44°; C2-C3-S4-C5 -67°; C3-S4-C5-O6 1°; S4-C5-O7-H17 180°; C3-C8-C9-F10 -68°", "energy_above_the_lowest_ev": 0.091}
{"conformer": "4", "shape": "H13-N1-C2-C3 33°; C2-C3-S4-C5 160°; C3-S4-C5-O6 3°; S4-C5-O7-H17 -179°; C3-C8-C9-F10 172°", "energy_above_the_lowest_ev": 0.128}
{"conformer": "5", "shape": "H13-N1-C2-C3 -83°; C2-C3-S4-C5 -65°; C3-S4-C5-O6 2°; S4-C5-O7-H17 1°; C3-C8-C9-F10 171°", "energy_above_the_lowest_ev": 0.130}

**N[C@@H]1[C@H](SC(=O)O)[C@@H]1C(F)(F)F**

{"conformer": "1", "shape": "H13-N1-C2-C3 -82°; C2-C3-S4-C5 73°; C3-S4-C5-O6 -2°; S4-C5-O7-H17 -180°; C3-C8-C9-F10 75°", "energy_above_the_lowest_ev": 0.000}
{"conformer": "2", "shape": "H13-N1-C2-C3 151°; C2-C3-S4-C5 67°; C3-S4-C5-O6 -5°; S4-C5-O7-H17 179°; C3-C8-C9-F10 -144°", "energy_above_the_lowest_ev": 0.035}
{"conformer": "3", "shape": "H13-N1-C2-C3 21°; C2-C3-S4-C5 96°; C3-S4-C5-O6 2°; S4-C5-O7-H17 -179°; C3-C8-C9-F10 90°", "energy_above_the_lowest_ev": 0.040}
{"conformer": "4", "shape": "H13-N1-C2-C3 -82°; C2-C3-S4-C5 -157°; C3-S4-C5-O6 -2°; S4-C5-O7-H17 179°; C3-C8-C9-F10 -48°", "energy_above_the_lowest_ev": 0.073}
{"conformer": "5", "shape": "H13-N1-C2-C3 43°; C2-C3-S4-C5 -156°; C3-S4-C5-O6 -3°; S4-C5-O7-H17 178°; C3-C8-C9-F10 77°", "energy_above_the_lowest_ev": 0.074}

**N[C@@H]1[C@H](SC(=O)O)[C@H]1C(F)(F)F**

{"conformer": "1", "shape": "H13-N1-C2-C3 154°; C2-C3-S4-C5 66°; C3-S4-C5-O6 -3°; S4-C5-O7-H17 179°; C3-C8-C9-F10 37°", "energy_above_the_lowest_ev": 0.000}
{"conformer": "2", "shape": "H13-N1-C2-C3 40°; C2-C3-S4-C5 72°; C3-S4-C5-O6 -2°; S4-C5-O7-H17 -180°; C3-C8-C9-F10 158°", "energy_above_the_lowest_ev": 0.031}
{"conformer": "3", "shape": "H13-N1-C2-C3 150°; C2-C3-S4-C5 86°; C3-S4-C5-O6 5°; S4-C5-O7-H17 -179°; C3-C8-C9-F10 -83°", "energy_above_the_lowest_ev": 0.098}
{"conformer": "4", "shape": "H13-N1-C2-C3 36°; C2-C3-S4-C5 -134°; C3-S4-C5-O6 1°; S4-C5-O7-H17 180°; C3-C8-C9-F10 154°", "energy_above_the_lowest_ev": 0.112}
{"conformer": "5", "shape": "H13-N1-C2-C3 155°; C2-C3-S4-C5 65°; C3-S4-C5-O6 -3°; S4-C5-O7-H17 -1°; C3-C8-C9-F10 36°", "energy_above_the_lowest_ev": 0.131}

**O[C@@H](c1ccccc1)n1cnnn1**

{"conformer": "1", "shape": "H14-O1-C2-C3 177°; O1-C2-C3-C4 18°; O1-C2-N9-C10 -96°", "energy_above_the_lowest_ev": 0.000}
{"conformer": "2", "shape": "H14-O1-C2-C3 175°; O1-C2-C3-C4 -171°; O1-C2-N9-C10 -92°", "energy_above_the_lowest_ev": 0.000}
{"conformer": "3", "shape": "H14-O1-C2-C3 -59°; O1-C2-C3-C4 89°; O1-C2-N9-C10 134°", "energy_above_the_lowest_ev": 0.102}
{"conformer": "4", "shape": "H14-O1-C2-C3 35°; O1-C2-C3-C4 -136°; O1-C2-N9-C10 -30°", "energy_above_the_lowest_ev": 0.122}

**C=Cc1ccnnc1C#CC1CCSCC1**

{"conformer": "1", "shape": "C1-C2-C3-C4 -21°; C10 on C11 equatorial", "energy_above_the_lowest_ev": 0.000}
{"conformer": "2", "shape": "C1-C2-C3-C4 171°; C10 on C11 equatorial", "energy_above_the_lowest_ev": 0.057}
{"conformer": "3", "shape": "C1-C2-C3-C4 -21°", "energy_above_the_lowest_ev": 0.207}
{"conformer": "4", "shape": "C1-C2-C3-C4 22°", "energy_above_the_lowest_ev": 0.208}
{"conformer": "5", "shape": "C1-C2-C3-C4 -20°", "energy_above_the_lowest_ev": 0.228}

**O=[N+]([O-])[C@@H]1C=CCC[C@@H]1C(F)F**

{"conformer": "1", "shape": "O1-N2-C4-C5 103°; C8-C9-C10-F11 -174°", "energy_above_the_lowest_ev": 0.000}
{"conformer": "2", "shape": "O1-N2-C4-C5 42°; C8-C9-C10-F11 69°", "energy_above_the_lowest_ev": 0.079}
{"conformer": "3", "shape": "O1-N2-C4-C5 26°; C8-C9-C10-F11 45°", "energy_above_the_lowest_ev": 0.100}
{"conformer": "4", "shape": "O1-N2-C4-C5 -121°; C8-C9-C10-F11 -62°", "energy_above_the_lowest_ev": 0.119}
{"conformer": "5", "shape": "O1-N2-C4-C5 11°; C8-C9-C10-F11 -61°", "energy_above_the_lowest_ev": 0.133}